# Acidities of CC1NCC2CCCC2N1, computed (gas phase, 298.15 K, from a machine-learned potential, ±0.5 kcal/mol)

ion formed	atom	deprotonation enthalpy (kcal/mol)
CC1[N-]C2CCCC2CN1	N	383.0
CC1[N-]CC2CCCC2N1	N	385.9